# Bond dissociation enthalpy by substituent, calculated (isolated molecules, 298.15 K, from a machine-learned potential, ±2 kJ/mol)

| substituent | molecule | product | bond dissociation enthalpy (kJ/mol) |
| --- | --- | --- | --- |
| ethyl | CCCc1cccc(CO)c1 | CCCc1[c]c(CO)ccc1 + [H] | 470.9 |
| carboxymethyl | O=C(O)CCc1cccc(CO)c1 | O=C(O)CCc1[c]c(CO)ccc1 + [H] | 472.5 |
| cyclobutyl | OCc1cccc(CC2CCC2)c1 | OCc1[c]c(CC2CCC2)ccc1 + [H] | 473.2 |
| propargyl | C#CCCc1cccc(CO)c1 | C#CCCc1[c]c(CO)ccc1 + [H] | 473.6 |
| allyl | C=CCCc1cccc(CO)c1 | C=CCCc1[c]c(CO)ccc1 + [H] | 473.7 |